**Bonds broken and formed (calculated, isolated molecules, 298.15 K, bond dissociation enthalpies in kJ/mol, ±3 kJ/mol)**

CC(=O)Oc1oc(Cl)cc1-c1ccccc1 + hydrogen, [H][H] → Oc1oc(Cl)cc1-c1ccccc1 + acetaldehyde, CC=O
Broken: O-C in CC(=O)Oc1oc(Cl)cc1-c1ccccc1 207.3, H-H in hydrogen, [H][H] 435.4
Formed: O-H in Oc1oc(Cl)cc1-c1ccccc1 256.4, C-H in acetaldehyde, CC=O 372.9
ΔH = 642.7 - 629.3 = 13.4 kJ/mol

CS(=O)(=O)C=NC(=O)Cc1ccncc1 + hydrogen sulfide, S → O=C(S)Cc1ccncc1 + CS(=O)(=O)C=N
Broken: C-N in CS(=O)(=O)C=NC(=O)Cc1ccncc1 317.3, S-H in hydrogen sulfide, S 380.5
Formed: C-S in O=C(S)Cc1ccncc1 311.5, N-H in CS(=O)(=O)C=N 378.3
ΔH = 697.8 - 689.8 = 8.0 kJ/mol